## Conformers (calculated, gas phase, atoms numbered as in the SMILES, hydrogens last, from a machine-learned potential, ±0.4 kJ/mol)

### O=CBCCl

conformer  shape                                 ΔE (kJ/mol)
1          O1-C2-B3-C4 -121°; C2-B3-C4-Cl5 -94°  0.0
2          O1-C2-B3-C4 1°; C2-B3-C4-Cl5 180°     17.0
3          O1-C2-B3-C4 179°; C2-B3-C4-Cl5 180°   21.6

### O=CBCO

conformer  shape                                                    ΔE (kJ/mol)
1          O1-C2-B3-C4 -95°; C2-B3-C4-O5 -12°; B3-C4-O5-H10 176°    0.0
2          O1-C2-B3-C4 -79°; C2-B3-C4-O5 180°; B3-C4-O5-H10 -30°    4.9
3          O1-C2-B3-C4 -2°; C2-B3-C4-O5 -180°; B3-C4-O5-H10 -180°   9.9
4          O1-C2-B3-C4 179°; C2-B3-C4-O5 -180°; B3-C4-O5-H10 -179°  13.3
5          O1-C2-B3-C4 -180°; C2-B3-C4-O5 -177°; B3-C4-O5-H10 -8°   14.2

### O=CCBC(=O)O

conformer  shape                                                                     ΔE (kJ/mol)
1          O1-C2-C3-B4 124°; C2-C3-B4-C5 33°; C3-B4-C5-O6 80°; B4-C5-O7-H12 -179°    0.0
2          O1-C2-C3-B4 126°; C2-C3-B4-C5 22°; C3-B4-C5-O6 -90°; B4-C5-O7-H12 179°    1.3
3          O1-C2-C3-B4 80°; C2-C3-B4-C5 157°; C3-B4-C5-O6 -89°; B4-C5-O7-H12 180°    2.5
4          O1-C2-C3-B4 70°; C2-C3-B4-C5 169°; C3-B4-C5-O6 84°; B4-C5-O7-H12 -179°    3.9
5          O1-C2-C3-B4 180°; C2-C3-B4-C5 -179°; C3-B4-C5-O6 178°; B4-C5-O7-H12 180°  22.2